Geometry (calculated, isolated molecules, Å, at the energy minimum)

46
C16H27NO2
C 0.7762 -1.7020 1.7537
H 1.6483 -3.6595 1.3306
H 0.9156 -3.4987 2.9209
H 0.9804 2.5582 -1.8391
H -0.3898 -0.0888 2.6348
H -2.4956 2.9927 0.8624
C -1.5191 3.3221 0.5009
H -2.0201 2.6535 -2.8400
H 2.1840 -1.5485 3.3687
H -1.0202 -1.3907 -1.2228
H -1.2253 0.4287 -2.0336
H 2.5577 -2.3101 -0.2226
H 0.3575 0.2702 -3.7742
C -1.9438 2.4305 -1.7756
H -1.9172 0.4717 1.2835
C 0.8054 -3.2289 1.8702
H 2.0948 -0.0798 2.3927
H -0.2909 -1.5406 3.6213
C 1.6776 -1.8785 -0.6940
H 2.9475 -1.4907 1.7797
C -1.6369 3.6868 -0.9712
N -0.5538 2.2576 0.7678
C 0.8846 1.1097 -3.3375
C 0.6027 0.2550 0.1737
H 0.4024 2.5832 0.7090
C -0.3895 -1.1811 2.5963
H -2.4299 4.4242 -1.1056
O 1.6465 0.8727 0.2454
H -0.7079 4.1460 -1.3173
H 2.0061 -1.1563 -1.4390
H -2.9036 2.0244 -1.4509
H 1.8028 1.4221 -3.8133
C -0.6926 1.0754 -0.0576
H -1.3482 -1.5272 2.2080
C -0.8659 1.3524 -1.5781
H -0.1121 -3.6889 1.5059
H -1.2272 4.1814 1.1029
H -1.2231 -2.5659 0.0596
C 0.4176 1.7306 -2.2551
H 0.7158 -3.8608 -0.8242
C -0.4833 -2.0300 -0.5307
C 0.6132 -2.8584 -1.2323
H 0.5350 -2.9289 -2.3149
C 2.0793 -1.1661 2.3522
C 0.6124 -1.2601 0.2632
O -1.8671 0.3917 0.3263

Structure: C=C[C@@H]1CCCN[C@]1(O)C(=O)C1(C(C)(C)C)CCC1

30
C10H19N
C -2.7975 0.9487 -0.8389
H 2.2675 0.3617 -0.4493
H -1.5586 -0.6084 0.8197
C 0.3297 -1.1606 -1.2035
C 0.4536 -0.3729 0.1029
H -0.4703 -2.9326 -0.2450
H -0.3521 0.2761 2.6710
C -1.5272 1.0751 -0.4552
N 1.4123 0.7190 -0.0490
C -0.6451 0.9926 1.8974
H -1.5791 1.4542 2.2203
H 2.0873 0.6599 1.9691
H 0.1464 2.8209 1.0629
H 0.7910 -1.0811 0.8839
H 2.4956 2.1148 1.0465
H 1.5436 -2.3984 -2.4951
H -3.2282 1.5986 -1.5874
H 0.6604 2.5044 2.7166
H -1.7112 -1.8791 -0.9344
H -0.7193 -2.8772 -1.9884
C -0.7074 -2.2721 -1.0822
H 2.0846 -2.3743 -0.8179
C -0.8813 0.2170 0.5915
C 1.6709 -1.7600 -1.6213
H -0.9039 1.8366 -0.9091
H -3.4423 0.1910 -0.4102
C 1.7139 1.3753 1.2183
C 0.4561 2.0349 1.7534
H 2.4066 -1.0018 -1.8878
H 0.0040 -0.4621 -1.9787

Structure: C=C[C@@H]1CCCN[C@@H]1C(C)C

30
C10H19N
H -2.8673 -0.6784 -0.0876
H -1.5511 0.6429 -1.6533
C 0.9304 -0.0519 -1.4041
N -1.3153 0.6569 -0.6704
H 0.8425 2.1094 -1.3697
C -1.0159 -0.4354 1.9504
C 0.4831 -0.2747 -2.8465
C 2.4623 -0.7610 1.9412
C 1.3054 -1.1125 1.3816
H 0.5306 0.8589 1.2248
C 0.1950 -0.1666 1.0491
H 2.3515 1.4524 -2.0154
H 2.6790 0.2737 2.1748
H 3.2188 -1.4938 2.1832
H -0.1630 0.5330 -3.1956
C -2.1853 0.4705 1.5894
H -0.5703 -1.3236 -0.5723
H -1.9258 1.5092 1.8038
H 2.0570 1.4349 -0.2813
H -1.3156 -1.4824 1.8320
C -0.2252 -0.2818 -0.4232
H -3.2969 1.0369 -0.1720
H 1.1208 -2.1616 1.1639
C 1.5825 1.3183 -1.2543
H -0.0555 -1.2172 -2.9570
C -2.5054 0.3434 0.1113
H -3.0632 0.2160 2.1851
H 1.6792 -0.8131 -1.1699
H -0.7277 -0.3037 2.9943
H 1.3453 -0.2990 -3.5123

Structure: C=C[C@@H]1CCCN[C@H]1C(C)C

28
C9H14F3NO
H -0.9995 1.2982 1.3708
H -0.0878 0.2379 -2.1469
C 0.5966 -2.0346 -0.6713
F 2.9844 -1.1536 1.3529
C -1.4274 2.2434 -0.9925
C 2.1531 -0.5532 2.2131
H 1.5545 0.3172 0.0375
C -0.0331 1.4588 0.8787
H 0.9755 -4.1061 -0.6119
O 0.8854 -0.5620 1.8073
H -2.6815 0.8504 -2.0030
H 0.6116 1.9649 1.5949
C -0.8631 -0.2071 -1.5195
C 0.3544 -3.2848 -0.2854
H -0.4711 -3.5153 0.3756
F 2.2301 -1.1871 3.3709
C -1.9466 0.8224 -1.1979
H 1.4386 -1.8294 -1.3264
H -1.3071 -1.0219 -2.0921
H -2.4889 0.4917 -0.3095
N -0.1286 2.2565 -0.3330
C 0.6133 0.1182 0.5524
H -2.1851 2.8142 -0.4396
C -0.2302 -0.8479 -0.2742
H 0.1566 3.2061 -0.1531
F 2.6363 0.6896 2.3884
H -1.0413 -1.1937 0.3753
H -1.2989 2.7271 -1.9617

Structure: C=C[C@@H]1CCCNC[C@H]1OC(F)(F)F

37
C12H20O3S2
S -1.6201 0.9108 1.0231
S -0.3772 2.1823 -1.4238
H -0.4475 3.4914 0.5866
H 1.3200 -2.2184 -0.7986
H -3.0259 1.7365 -0.7311
C 0.8896 -0.5702 3.9081
H -1.4886 -0.1007 -1.8788
C -0.3592 0.7359 -0.2985
C 0.1094 3.5366 -0.3481
C -2.2547 -2.3504 -0.9546
H 0.0799 -1.2879 3.8034
H -0.1581 4.4486 -0.8769
H 0.8102 0.0812 -2.7313
O 1.2903 -1.4862 1.4916
H 1.0567 1.6794 0.9691
H 3.3724 -0.1793 -1.6194
H 2.2315 -2.0575 -2.2812
O 2.1089 0.6939 -0.3869
C 1.6712 -1.4959 -1.5312
H -0.6284 -2.0430 0.3209
C -1.1835 -1.6785 -0.5322
H 0.0593 -1.4950 -2.9389
H -2.8286 -2.0150 -1.8106
H -3.3996 0.0265 -0.3449
H 1.8341 -1.1011 3.9904
H 3.2032 -1.0395 -0.0858
O 0.9112 0.3090 2.7769
C 0.9962 0.7167 0.4643
H 1.1811 3.5339 -0.1633
H 0.7289 0.0690 4.7679
C 1.0761 -0.3051 1.5999
C -0.6702 -0.4541 -1.2420
C 0.4843 -0.8143 -2.2001
H -2.5839 -3.2531 -0.4604
H -3.9080 1.3255 0.7546
C -3.1356 0.9996 0.0619
C 2.6549 -0.5318 -0.8804

Structure: C=C[C@@H]1CCCO[C@H](C(=O)OC)C1(SC)SC

38
C14H19N3O2
H -0.8432 -1.9074 -4.2140
H 1.0763 -3.4883 0.5351
C -1.4694 0.6682 1.7711
C 1.1929 1.3558 1.7171
C 0.0076 -2.0296 -3.5375
O 0.2036 0.5176 -2.2385
H 2.2391 1.6390 1.7041
H 1.3363 -1.0863 -4.9623
C 0.4720 1.5240 2.8947
H 1.9947 -1.1959 -3.3358
O -2.6194 -0.5129 -0.4127
C -0.7401 0.4891 0.5914
C -0.8921 1.1679 2.9306
H -1.7005 -0.1410 -2.6318
H 1.1922 0.7219 -0.3295
N -1.6074 1.2319 4.1216
H 1.4820 -1.7299 -1.0842
C 0.5318 -2.2518 -1.0823
N 1.1368 1.9527 4.0625
H -0.2707 0.6355 -4.2402
H 0.3778 -3.0475 -3.6601
H 2.1090 2.1397 3.8534
C 0.3196 -3.2141 -0.1858
H 1.3617 1.1378 -3.7644
H -0.6242 -3.7425 -0.1441
C -1.4757 -0.1137 -0.5509
C -0.8766 -0.3442 -1.9359
C 0.6110 0.8348 0.5690
H 0.8571 3.0894 5.6603
H -2.6045 1.1896 3.9922
C -0.4859 -1.8264 -2.0981
H -1.3203 1.9994 4.7101
H -1.3953 -2.4093 -1.9407
H -2.5109 0.3742 1.7769
H 0.7535 3.9321 4.2520
C 0.5875 0.3912 -3.6007
C 1.0818 -1.0105 -3.9041
N 0.5120 3.0599 4.7115

Structure: C=C[C@@H]1CCCO[C@@H]1C(=O)c1ccc(NN)c(N)c1